Heats of reaction (calculated, gas phase, 298.15 K, ±0.02 eV)

reaction                                                     type                                           heat of reaction (eV)  ΔG (eV)
C=Cc1cc(Br)on1 + Br (hydrogen bromide) = BrCCc1cc(Br)on1     addition of hydrogen bromide to the C=C bond   -0.646                 -0.181
C=Cc1cc(Br)on1 + Cl (hydrogen chloride) = CC(Cl)c1cc(Br)on1  addition of hydrogen chloride to the C=C bond  -0.583                 -0.127
C=Cc1cc(Br)on1 + [H][H] (hydrogen) = CCc1cc(Br)on1           hydrogenation of the C=C bond                  -1.261                 -0.901
C=Cc1cc(Br)on1 + O (water) = OCCc1cc(Br)on1                  addition of water to the C=C bond              -0.379                 0.120